## Conformers, calculated (isolated molecules, atoms numbered as in the SMILES, hydrogens last, from a machine-learned potential, ±0.4 kJ/mol)

### CC(C)(C)c1ccc(S)[nH]1

| conformer | shape | energy above the lowest (kJ/mol) |
| --- | --- | --- |
| 1 | C1-C2-C5-C6 -172°; C7-C8-S9-H22 94° | 0.00 |
| 2 | C1-C2-C5-C6 -120°; C7-C8-S9-H22 3° | 11.58 |
| 3 | C1-C2-C5-C6 0°; C7-C8-S9-H22 179° | 14.82 |
| 4 | C1-C2-C5-C6 -180°; C7-C8-S9-H22 0° | 15.77 |

### CC(C)(C)c1ccc[nH]1

| conformer | shape | energy above the lowest (kJ/mol) |
| --- | --- | --- |
| 1 | C1-C2-C5-C6 -120° | 0.00 |
| 2 | C1-C2-C5-C6 180° | 3.36 |

### CC(C)c1ccc(-c2ccc(C#N)cc2)[nH]1

| conformer | shape | energy above the lowest (kJ/mol) |
| --- | --- | --- |
| 1 | C1-C2-C4-C5 -111°; C6-C7-C8-C9 21° | 0.00 |
| 2 | C1-C2-C4-C5 -69°; C6-C7-C8-C9 -18° | 1.95 |

### CC(C)c1ccc(-c2ccc(N)cc2)[nH]1

| conformer | shape | energy above the lowest (kJ/mol) |
| --- | --- | --- |
| 1 | C1-C2-C4-C5 4°; C6-C7-C8-C9 -27°; C10-C11-N12-H27 -26° | 0.00 |
| 2 | C1-C2-C4-C5 -126°; C6-C7-C8-C9 -28°; C10-C11-N12-H27 28° | 0.74 |
| 3 | C1-C2-C4-C5 -118°; C6-C7-C8-C9 27°; C10-C11-N12-H27 27° | 0.81 |

### CC(C)c1ccc(-c2ccco2)[nH]1

| conformer | shape | energy above the lowest (kJ/mol) |
| --- | --- | --- |
| 1 | C1-C2-C4-C5 -119°; C6-C7-C8-C9 0° | 0.00 |
| 2 | C1-C2-C4-C5 62°; C6-C7-C8-C9 -1° | 2.32 |
| 3 | C1-C2-C4-C5 -118°; C6-C7-C8-C9 180° | 4.88 |
| 4 | C1-C2-C4-C5 62°; C6-C7-C8-C9 -180° | 7.20 |

### CC(C)c1ccc(C2CCC2)[nH]1

| conformer | shape | energy above the lowest (kJ/mol) |
| --- | --- | --- |
| 1 | C1-C2-C4-C5 -117°; C6-C7-C8-C9 -127° | 0.00 |
| 2 | C1-C2-C4-C5 -118°; C6-C7-C8-C9 -53° | 2.46 |
| 3 | C1-C2-C4-C5 -62°; C6-C7-C8-C9 -126° | 2.64 |
| 4 | C1-C2-C4-C5 -62°; C6-C7-C8-C9 -8° | 3.92 |
| 5 | C1-C2-C4-C5 118°; C6-C7-C8-C9 -1° | 4.06 |